Computed bonds broken and formed (isolated molecules, 298.15 K, bond dissociation enthalpies in kJ/mol, machine-learned potential, ±2 kJ/mol)

CCC(O)CBr + hydrogen ([H][H]) → CCC(C)O + hydrogen bromide (Br); broken C-Br in CCC(O)CBr 305, H-H in hydrogen ([H][H]) 435; formed C-H in CCC(C)O 427, Br-H in hydrogen bromide (Br) 365; ΔH 740 - 792 = -52 kJ/mol

O=C(O)C1COOO1 + water (O) → hydrogen peroxide (OO) + O=CC1COOO1; broken O-C in O=C(O)C1COOO1 455, O-H in water (O) 496; formed O-O in hydrogen peroxide (OO) 210, C-H in O=CC1COOO1 379; ΔH 951 - 589 = 362 kJ/mol

O=C(O)c1cc([N+](=O)[O-])on1 + methane (C) → acetic acid (CC(=O)O) + O=[N+]([O-])c1ccno1; broken C-C in O=C(O)c1cc([N+](=O)[O-])on1 445, C-H in methane (C) 438; formed C-C in acetic acid (CC(=O)O) 392, C-H in O=[N+]([O-])c1ccno1 493; ΔH 883 - 885 = -2 kJ/mol